Enthalpies of homolysis, computed (isolated molecules, 298.15 K, ±0.6 kcal/mol)

**CC(=O)OC(CCC=O)CC(N)=O**

bond	radicals formed	enthalpy of homolysis (kcal/mol)
N-H	CC(=O)OC(CCC=O)CC([NH])=O + [H] (hydrogen atom)	113.0
C-N	CC(=O)OC(C[C]=O)CCC=O + [NH2] (amino radical)	100.6
C-H	CC(=O)OC([CH]CC=O)CC(N)=O + [H] (hydrogen atom)	99.9
C-O	C[C]=O (acetyl radical) + NC(=O)CC([O])CCC=O	99.9
C-H	[CH2]C(=O)OC(CCC=O)CC(N)=O + [H] (hydrogen atom)	98.4
C-H	CC(=O)O[C](CCC=O)CC(N)=O + [H] (hydrogen atom)	97.0
C-H	CC(=O)OC([CH]C(N)=O)CCC=O + [H] (hydrogen atom)	95.3
C-C	[CH3] (methyl radical) + NC(=O)CC(CCC=O)O[C]=O	94.6
C-H	CC(=O)OC(C[CH]C=O)CC(N)=O + [H] (hydrogen atom)	91.3
C-C	CC(=O)O[CH]CC(N)=O + [CH2]CC=O	89.8
C-H	CC(=O)OC(CC[C]=O)CC(N)=O + [H] (hydrogen atom)	88.8
C-C	[CH2]C(CCC=O)OC(C)=O + N[C]=O	88.8
C-O	CC([O])=O + NC(=O)C[CH]CCC=O	87.6
C-C	CC(=O)O[CH]CCC=O + [CH2]C(N)=O	87.2
C-C	[CH2]C(CC(N)=O)OC(C)=O + [CH2]C=O	84.9
C-C	[CH2]CC(CC(N)=O)OC(C)=O + [CH]=O (formyl radical)	83.8

**CC(=O)OC(CCN(C)C)Cc1ccccc1**

bond	radicals formed	enthalpy of homolysis (kcal/mol)
C-H	CC(=O)OC(CCN(C)C)Cc1c[c]ccc1 + [H] (hydrogen atom)	112.5
C-H	CC(=O)OC(CCN(C)C)Cc1cc[c]cc1 + [H] (hydrogen atom)	112.2
C-H	CC(=O)OC(CCN(C)C)Cc1[c]cccc1 + [H] (hydrogen atom)	111.9
C-C	[CH2]C(CCN(C)C)OC(C)=O + [c]1ccccc1 (phenyl radical)	104.0
C-O	C[C]=O (acetyl radical) + CN(C)CCC([O])Cc1ccccc1	100.0
C-H	CC(=O)O[C](CCN(C)C)Cc1ccccc1 + [H] (hydrogen atom)	99.3
C-H	[CH2]C(=O)OC(CCN(C)C)Cc1ccccc1 + [H] (hydrogen atom)	99.2
C-H	CC(=O)OC([CH]CN(C)C)Cc1ccccc1 + [H] (hydrogen atom)	99.1
C-C	[CH3] (methyl radical) + CN(C)CCC(Cc1ccccc1)O[C]=O	92.8
C-H	[CH2]N(C)CCC(Cc1ccccc1)OC(C)=O + [H] (hydrogen atom)	92.5
C-H	CC(=O)OC(C[CH]N(C)C)Cc1ccccc1 + [H] (hydrogen atom)	91.3
C-O	CC([O])=O + CN(C)CC[CH]Cc1ccccc1	91.0
C-C	CC(=O)O[CH]Cc1ccccc1 + [CH2]CN(C)C	90.3
C-H	CC(=O)OC([CH]c1ccccc1)CCN(C)C + [H] (hydrogen atom)	90.2
C-C	[CH2]C(Cc1ccccc1)OC(C)=O + [CH2]N(C)C	82.7
C-N	[CH2]CC(Cc1ccccc1)OC(C)=O + C[N]C	79.7
C-N	C[N]CCC(Cc1ccccc1)OC(C)=O + [CH3] (methyl radical)	78.9
C-C	CC(=O)O[CH]CCN(C)C + [CH2]c1ccccc1 (benzyl radical)	78.7

**CC(=O)OC(CCO)CCC=O**

bond	radicals formed	enthalpy of homolysis (kcal/mol)
O-H	CC(=O)OC(CC[O])CCC=O + [H] (hydrogen atom)	108.8
C-O	C[C]=O (acetyl radical) + [O]C(CCO)CCC=O	103.5
C-H	CC(=O)OC([CH]CO)CCC=O + [H] (hydrogen atom)	100.6
C-H	[CH2]C(=O)OC(CCO)CCC=O + [H] (hydrogen atom)	100.4
C-H	CC(=O)OC([CH]CC=O)CCO + [H] (hydrogen atom)	100.4
C-H	CC(=O)O[C](CCO)CCC=O + [H] (hydrogen atom)	100.0
C-O	[CH2]CC(CCC=O)OC(C)=O + [OH] (hydroxyl radical)	97.5
C-C	[CH3] (methyl radical) + O=[C]OC(CCO)CCC=O	97.2
C-H	CC(=O)OC(C[CH]O)CCC=O + [H] (hydrogen atom)	96.0
C-H	CC(=O)OC(C[CH]C=O)CCO + [H] (hydrogen atom)	93.8
C-C	CC(=O)O[CH]CCC=O + [CH2]CO	93.7
C-C	CC(=O)O[CH]CCO + [CH2]CC=O	92.8
C-O	CC([O])=O + O=CCC[CH]CCO	91.6
C-C	[CH2]C(CCC=O)OC(C)=O + [CH2]O	91.2
C-H	CC(=O)OC(CCO)CC[C]=O + [H] (hydrogen atom)	89.8
C-C	[CH2]C(CCO)OC(C)=O + [CH2]C=O	85.2
C-C	[CH2]CC(CCO)OC(C)=O + [CH]=O (formyl radical)	84.8